A distorted molecule: computed positions (Å), displacements from the relaxed shape (Å), forces (eV/Å, ±0.009) and work on the way back, half of force times distance (eV); atoms in the order of the SMILES, hydrogens last

COc1ccc([C@H]2N[C@@H]2C(C)(C)C)cc1

atom x y z dx dy dz Fx Fy Fz work
C1 0.46 -5.27 -2.35 -0.01 0.06 0.02 -1.48 -2.39 -0.60 0.07
O2 0.71 -4.68 -1.02 -0.05 0.10 0.08 1.16 -6.80 -3.66 0.52
C3 0.27 -3.53 -0.81 -0.08 -0.02 0.06 -1.42 5.62 -1.11 0.03
C4 -0.42 -2.75 -1.85 -0.09 -0.03 -0.05 3.63 1.85 12.04 0.49
C5 -0.69 -1.46 -1.44 0.02 -0.03 0.01 -4.04 -1.68 -11.03 0.07
C6 -0.51 -0.89 -0.37 -0.08 0.00 -0.17 3.88 2.53 13.01 1.26
C7 -0.88 0.42 0.06 -0.03 -0.07 -0.06 0.14 2.92 -2.63 0.03
N8 -1.21 0.84 1.34 0.15 0.02 -0.13 -9.84 -2.68 3.35 0.98
C9 -0.13 1.34 1.00 -0.07 -0.01 -0.04 10.15 4.49 -1.25 0.35
C10 -0.03 2.94 0.97 -0.11 0.09 0.06 2.51 -2.62 -3.89 0.37
C11 0.27 3.33 2.32 0.06 -0.10 0.00 -6.44 6.72 -0.86 0.53
C12 -1.22 3.58 0.18 -0.10 0.10 -0.03 1.73 -1.65 4.71 0.24
C13 1.26 3.15 0.15 -0.10 0.02 0.04 0.92 0.29 2.70 -0.01
C14 0.16 -1.61 0.70 -0.10 0.09 -0.02 2.46 -4.93 -0.73 0.34
C15 0.70 -2.99 0.42 0.06 0.00 0.03 -5.64 6.93 -3.76 0.23
H16 0.92 -4.74 -3.21 -0.03 0.02 -0.04 0.01 0.46 0.77 0.01
H17 -0.69 -5.45 -2.67 -0.09 -0.07 -0.13 2.28 0.95 1.29 0.22
H18 0.87 -6.34 -2.44 -0.01 0.00 -0.08 -0.28 1.81 0.90 0.03
H19 -0.57 -3.08 -2.68 0.01 0.02 0.10 -1.87 -3.56 -9.07 0.50
H20 -1.27 -0.77 -2.13 -0.02 0.06 0.04 0.74 -1.16 0.16 0.04
H21 -1.39 1.04 -0.65 0.03 0.06 0.01 -0.49 -0.19 -0.80 0.02
H22 -1.29 0.13 1.97 -0.06 0.11 -0.11 -0.15 -1.90 2.10 0.22
H23 0.88 0.98 1.49 0.06 0.11 0.03 -1.62 0.18 -1.16 0.06
H24 0.53 4.59 2.29 0.18 0.08 0.01 -1.33 -3.00 0.26 0.24
H25 -0.73 3.13 2.82 -0.04 -0.09 -0.07 1.17 0.71 0.61 0.08
H26 1.03 3.08 2.86 -0.03 0.09 0.02 4.84 -2.85 2.77 0.17
H27 -2.07 3.17 0.67 -0.02 0.00 -0.02 -1.31 0.09 0.13 -0.01
H28 -1.09 4.60 0.28 -0.04 0.03 0.01 -0.22 2.02 -0.36 -0.03
H29 -1.04 3.13 -0.69 0.11 -0.08 0.15 -0.09 -0.77 -3.83 0.26
H30 2.15 2.70 0.68 -0.08 -0.01 0.07 -0.80 0.32 -0.36 -0.02
H31 1.50 4.18 0.02 -0.01 -0.03 0.01 0.07 1.01 0.05 0.02
H32 1.24 2.74 -0.79 -0.05 0.04 0.10 -0.33 -1.29 -2.55 0.15
H33 0.50 -1.40 1.73 0.00 -0.08 0.03 -0.73 1.22 -0.60 0.06
H34 1.14 -3.58 1.07 -0.03 0.03 -0.03 2.38 -2.66 3.39 0.13

Sum of the work: 7.62 eV. Energy above the relaxed shape: 7.32 eV